Bonds broken and formed, calculated (gas phase, 298.15 K, bond dissociation enthalpies in kcal/mol, ±0.4 kcal/mol)

CP(C)CN + F (hydrogen fluoride) → CF (fluoromethane) + CPCN; broken C-P in CP(C)CN 74.3, F-H in F (hydrogen fluoride) 136.3; formed C-F in CF (fluoromethane) 110.3, P-H in CPCN 80.8; ΔH 210.6 - 191.1 = 19.5 kcal/mol

Cc1ccc(CN)cc1 + BrBr (bromine) → CBr (bromomethane) + NCc1ccc(Br)cc1; broken C-C in Cc1ccc(CN)cc1 103.2, Br-Br in BrBr (bromine) 46.0; formed C-Br in CBr (bromomethane) 70.2, C-Br in NCc1ccc(Br)cc1 82.5; ΔH 149.2 - 152.7 = -3.5 kcal/mol

N#CCN + N (ammonia) → N#CC(N)N + [H][H] (hydrogen); broken C-H in N#CCN 83.9, N-H in N (ammonia) 107.2; formed C-N in N#CC(N)N 71.6, H-H in [H][H] (hydrogen) 104.1; ΔH 191.1 - 175.7 = 15.4 kcal/mol